Electron affinities of radicals, computed (gas phase, 298.15 K, ±0.6 kcal/mol):

radical: anion | electron affinity (kcal/mol)
[NH]CCOc1cccc(C2CC2)c1: [NH-]CCOc1cccc(C2CC2)c1 | 23.6
[NH]CCOc1cccc(Cl)c1: [NH-]CCOc1cccc(Cl)c1 | 27.4
[NH]CCOc1cccc(Cc2ccccc2)c1: [NH-]CCOc1cccc(Cc2ccccc2)c1 | 30.9